Calculated conformers (gas phase, atoms numbered as in the SMILES, hydrogens last, ±0.1 kcal/mol):

**C#CN[C@@](F)(C#N)c1nncn1CC(C)=O**

conformer: shape | relative energy (kcal/mol)
1: C2-N3-C4-F5 -63°; N3-C4-C8-N9 9°; C11-N12-C13-C14 -80°; N12-C13-C14-C15 -165° | 0.00
2: C2-N3-C4-F5 -64°; N3-C4-C8-N9 122°; C11-N12-C13-C14 -92°; N12-C13-C14-C15 -167° | 3.52
3: C2-N3-C4-F5 -64°; N3-C4-C8-N9 107°; C11-N12-C13-C14 79°; N12-C13-C14-C15 165° | 4.72
4: C2-N3-C4-F5 75°; N3-C4-C8-N9 118°; C11-N12-C13-C14 76°; N12-C13-C14-C15 163° | 5.23

**COC(=O)CSCCc1ccccc1**

1: C1-O2-C3-O4 -2°; O2-C3-C5-S6 -85°; C3-C5-S6-C7 -60°; C5-S6-C7-C8 97°; S6-C7-C8-C9 -175° | 0.00
2: C1-O2-C3-O4 -2°; O2-C3-C5-S6 178°; C3-C5-S6-C7 56°; C5-S6-C7-C8 76°; S6-C7-C8-C9 -66° | 0.00
3: C1-O2-C3-O4 2°; O2-C3-C5-S6 91°; C3-C5-S6-C7 61°; C5-S6-C7-C8 59°; S6-C7-C8-C9 55° | 0.37
4: C1-O2-C3-O4 -4°; O2-C3-C5-S6 -77°; C3-C5-S6-C7 -93°; C5-S6-C7-C8 71°; S6-C7-C8-C9 59° | 0.47
5: C1-O2-C3-O4 4°; O2-C3-C5-S6 76°; C3-C5-S6-C7 90°; C5-S6-C7-C8 -70°; S6-C7-C8-C9 -56° | 0.50

**Cc1ccc([C@@H](O)Cc2cccs2)cc1**

1: C4-C5-C6-O7 150°; C5-C6-O7-H22 172°; C5-C6-C8-C9 -179°; C6-C8-C9-C10 91° | 0.00
2: C4-C5-C6-O7 142°; C5-C6-O7-H22 -51°; C5-C6-C8-C9 62°; C6-C8-C9-C10 -92° | 0.07
3: C4-C5-C6-O7 138°; C5-C6-O7-H22 -50°; C5-C6-C8-C9 62°; C6-C8-C9-C10 84° | 0.26
4: C4-C5-C6-O7 163°; C5-C6-O7-H22 75°; C5-C6-C8-C9 -63°; C6-C8-C9-C10 87° | 0.73
5: C4-C5-C6-O7 -19°; C5-C6-O7-H22 76°; C5-C6-C8-C9 -62°; C6-C8-C9-C10 86° | 0.76